Calculated conformers (isolated molecules, atoms numbered as in the SMILES, hydrogens last, machine-learned potential, ±0.1 kcal/mol)

FC(F)(F)O[C@@H]1C[C@@H]1/C=C\C1CCC1:

conformer: shape, ΔE (kcal/mol)
1: F1-C2-O5-C6 -61°; C2-O5-C6-C7 164°; C7-C8-C9-C10 146°; C9-C10-C11-C12 129°, 0.00
2: F1-C2-O5-C6 -178°; C2-O5-C6-C7 166°; C7-C8-C9-C10 157°; C9-C10-C11-C12 79°, 0.68
3: F1-C2-O5-C6 -58°; C2-O5-C6-C7 165°; C7-C8-C9-C10 152°; C9-C10-C11-C12 171°, 0.75
4: F1-C2-O5-C6 -177°; C2-O5-C6-C7 165°; C7-C8-C9-C10 144°; C9-C10-C11-C12 128°, 1.09
5: F1-C2-O5-C6 -56°; C2-O5-C6-C7 -85°; C7-C8-C9-C10 63°; C9-C10-C11-C12 -126°, 1.20

FC(F)(F)O[C@@H]1C[C@H]1/C=C\C1CCC1:

1: F1-C2-O5-C6 177°; C2-O5-C6-C7 154°; C7-C8-C9-C10 -148°; C9-C10-C11-C12 -129°, 0.00
2: F1-C2-O5-C6 174°; C2-O5-C6-C7 155°; C7-C8-C9-C10 121°; C9-C10-C11-C12 142°, 0.79
3: F1-C2-O5-C6 65°; C2-O5-C6-C7 -85°; C7-C8-C9-C10 126°; C9-C10-C11-C12 135°, 1.06
4: F1-C2-O5-C6 58°; C2-O5-C6-C7 156°; C7-C8-C9-C10 -48°; C9-C10-C11-C12 119°, 1.18
5: F1-C2-O5-C6 178°; C2-O5-C6-C7 154°; C7-C8-C9-C10 -70°; C9-C10-C11-C12 -72°, 2.60

FC(F)(F)O[C@@H]1C[C@@H]1/C=C/Oc1ccccc1:

1: F1-C2-O5-C6 -179°; C2-O5-C6-C7 166°; C7-C8-C9-C10 144°; C9-C10-O11-C12 -149°; C10-O11-C12-C13 28°, 0.00
2: F1-C2-O5-C6 -58°; C2-O5-C6-C7 164°; C7-C8-C9-C10 26°; C9-C10-O11-C12 146°; C10-O11-C12-C13 -30°, 0.42
3: F1-C2-O5-C6 -175°; C2-O5-C6-C7 -83°; C7-C8-C9-C10 30°; C9-C10-O11-C12 148°; C10-O11-C12-C13 -29°, 0.65
4: F1-C2-O5-C6 -57°; C2-O5-C6-C7 165°; C7-C8-C9-C10 29°; C9-C10-O11-C12 7°; C10-O11-C12-C13 74°, 0.74